**Computed isomers (gas phase, 298.15 K, ±0.2 kcal/mol)**

C4H8N2O2:

isomer: ΔH relative to the lowest isomer listed (kcal/mol)
NCCC(=O)/N=C\O: 12.3
CN(C)C(=O)C(N)=O: 0.0
O=C(O)[C@@H]1CCNN1: 26.6
NC/C=N/CC(=O)O: 18.8
NC/C=C/CON=O: 92.6
C=C[C@@H](NN)C(=O)O: 40.9
O/N=C/[C@@H]1CCNO1: 94.9
CO[C@@H]1NC(=O)[C@@H]1N: 32.0
COC(=O)CC(=N)N: 7.3
CCC/N=C/[N+](=O)[O-]: 92.1
N=C(CC=O)OCN: 25.8
COC/N=C/C(N)=O: 26.2

C6H13N2OP:

CC(=O)N[C@@H]1N[C@@H]1P(C)C: 0.5
CC(=O)N[C@@H]1N[C@H]1P(C)C: 0.0

C11H20O:

C=C[C@@H](OC/C=C\C)C(C)(C)C: 1.2
C=C[C@@H](OC/C=C/C)C(C)(C)C: 0.0